Calculated positions (bohr), relaxed molecules. Atoms in no particular order

Positions:
C1 -1.806 -0.454 -1.581
H2 0.284 1.258 3.649
C3 3.967 -1.605 1.655
H4 -3.276 -3.726 -2.879
C5 -1.997 2.245 -2.186
S6 -3.078 -0.879 1.666
H7 3.234 -3.427 2.222
C8 2.973 -0.337 -0.287
C9 0.888 -1.513 -1.829
N10 -2.161 4.389 -2.576
H11 -2.565 1.146 5.467
N12 -3.438 -1.857 -3.255
C13 -1.754 1.483 3.608
H14 5.628 2.701 0.007
H15 0.734 -3.511 -1.353
H16 2.569 3.682 -0.888
H17 1.337 -1.370 -3.838
O18 -2.215 -3.317 2.483
C19 3.973 2.191 -1.099
O20 -5.737 -0.386 1.461
H21 -5.268 -1.355 -2.979
H22 -2.319 3.324 2.899
H23 4.499 2.154 -3.092
H24 5.528 -0.834 2.724

Bonds of each atom but hydrogen, with their lengths:
C1: C5 2.773, S6 3.513, C9 2.905, N12 2.727
C3: H7 2.044, C8 2.523, H24 2.043
C5: C1 2.773, N10 2.185
S6: C1 3.513, C13 3.332, O18 2.712, O20 2.712
C8: C3 2.523, C9 2.847, C19 2.837
C9: C1 2.905, C8 2.847, H15 2.060, H17 2.064
N10: C5 2.185
N12: C1 2.727, H4 1.913, H21 1.918
C13: H2 2.051, S6 3.332, H11 2.056, H22 2.052
O18: S6 2.712
C19: C8 2.837, H14 2.055, H16 2.059, H23 2.062
O20: S6 2.712

Double bonds: C3=C8, S6=O18, S6=O20
Triple bond: C5#N10

SMILES: C=C(C)C[C@](N)(C#N)S(C)(=O)=O

Atoms in the order of the SMILES: C3, C8, C19, C9, C1, N12, C5, N10, S6, C13, O18, O20

---

Positions:
H1 -2.959 3.327 -1.076
H2 -1.316 1.739 -3.511
O3 2.996 -1.506 3.167
H4 0.150 1.663 2.077
O5 2.285 -0.016 -0.728
H6 0.179 4.228 -1.833
C7 -3.239 -3.185 0.723
N8 3.775 -1.347 1.036
H9 -4.469 -4.760 0.900
C10 -1.826 -1.412 0.541
O11 5.688 -2.140 0.127
C12 -1.119 2.642 -1.678
C13 -0.146 0.763 0.253

Bonds of each atom but hydrogen, with their lengths:
O3: N8 2.274
O5: N8 2.665, C13 2.735
C7: H9 2.006, C10 2.274
N8: O3 2.274, O5 2.665, O11 2.262
C10: C7 2.274, C13 2.763
O11: N8 2.262
C12: H1 2.054, H2 2.053, H6 2.055, C13 2.865
C13: H4 2.055, O5 2.735, C10 2.763, C12 2.865

Double bond: O3=N8
Triple bond: C7#C10

C13 [C@H]: H4, C12, O5 anticlockwise seen from C10

SMILES: C#C[C@H](C)O[N+](=O)[O-]

Atoms in the order of the SMILES: C7, C10, C13, C12, O5, N8, O3, O11